Torsional profiles (calculated, isolated molecules, the rest relaxed at each angle, atoms numbered as in the SMILES, hydrogens last, ±0.1 kcal/mol)

Sc1ccon1:

{"h7_s1_c2_c3_angle_degrees": -165, "torsional_energy_kcal_per_mol": 0.2}
{"h7_s1_c2_c3_angle_degrees": -150, "torsional_energy_kcal_per_mol": 0.7}
{"h7_s1_c2_c3_angle_degrees": -135, "torsional_energy_kcal_per_mol": 1.4}
{"h7_s1_c2_c3_angle_degrees": -120, "torsional_energy_kcal_per_mol": 1.9}
{"h7_s1_c2_c3_angle_degrees": -105, "torsional_energy_kcal_per_mol": 2.2}
{"h7_s1_c2_c3_angle_degrees": -90, "torsional_energy_kcal_per_mol": 2.3}
{"h7_s1_c2_c3_angle_degrees": -75, "torsional_energy_kcal_per_mol": 2.1}
{"h7_s1_c2_c3_angle_degrees": -60, "torsional_energy_kcal_per_mol": 1.8}
{"h7_s1_c2_c3_angle_degrees": -45, "torsional_energy_kcal_per_mol": 1.5}
{"h7_s1_c2_c3_angle_degrees": -30, "torsional_energy_kcal_per_mol": 1.3}
{"h7_s1_c2_c3_angle_degrees": -15, "torsional_energy_kcal_per_mol": 1.3}
{"h7_s1_c2_c3_angle_degrees": 0, "torsional_energy_kcal_per_mol": 1.3}
{"h7_s1_c2_c3_angle_degrees": 15, "torsional_energy_kcal_per_mol": 1.3}
{"h7_s1_c2_c3_angle_degrees": 30, "torsional_energy_kcal_per_mol": 1.3}
{"h7_s1_c2_c3_angle_degrees": 45, "torsional_energy_kcal_per_mol": 1.5}
{"h7_s1_c2_c3_angle_degrees": 60, "torsional_energy_kcal_per_mol": 1.8}
{"h7_s1_c2_c3_angle_degrees": 75, "torsional_energy_kcal_per_mol": 2.1}
{"h7_s1_c2_c3_angle_degrees": 90, "torsional_energy_kcal_per_mol": 2.3}
{"h7_s1_c2_c3_angle_degrees": 105, "torsional_energy_kcal_per_mol": 2.2}
{"h7_s1_c2_c3_angle_degrees": 120, "torsional_energy_kcal_per_mol": 1.9}
{"h7_s1_c2_c3_angle_degrees": 135, "torsional_energy_kcal_per_mol": 1.4}
{"h7_s1_c2_c3_angle_degrees": 150, "torsional_energy_kcal_per_mol": 0.7}
{"h7_s1_c2_c3_angle_degrees": 165, "torsional_energy_kcal_per_mol": 0.2}
{"h7_s1_c2_c3_angle_degrees": 180, "torsional_energy_kcal_per_mol": 0.0}

CS(=O)(=O)c1cc([SiH3])no1:

{"c1_s2_c5_c6_angle_degrees": -165, "torsional_energy_kcal_per_mol": 1.4}
{"c1_s2_c5_c6_angle_degrees": -150, "torsional_energy_kcal_per_mol": 0.7}
{"c1_s2_c5_c6_angle_degrees": -135, "torsional_energy_kcal_per_mol": 0.2}
{"c1_s2_c5_c6_angle_degrees": -120, "torsional_energy_kcal_per_mol": 0.0}
{"c1_s2_c5_c6_angle_degrees": -105, "torsional_energy_kcal_per_mol": 0.2}
{"c1_s2_c5_c6_angle_degrees": -90, "torsional_energy_kcal_per_mol": 0.8}
{"c1_s2_c5_c6_angle_degrees": -75, "torsional_energy_kcal_per_mol": 1.7}
{"c1_s2_c5_c6_angle_degrees": -60, "torsional_energy_kcal_per_mol": 2.8}
{"c1_s2_c5_c6_angle_degrees": -45, "torsional_energy_kcal_per_mol": 3.6}
{"c1_s2_c5_c6_angle_degrees": -30, "torsional_energy_kcal_per_mol": 3.8}
{"c1_s2_c5_c6_angle_degrees": -15, "torsional_energy_kcal_per_mol": 3.8}
{"c1_s2_c5_c6_angle_degrees": 0, "torsional_energy_kcal_per_mol": 3.7}
{"c1_s2_c5_c6_angle_degrees": 15, "torsional_energy_kcal_per_mol": 3.8}
{"c1_s2_c5_c6_angle_degrees": 30, "torsional_energy_kcal_per_mol": 3.8}
{"c1_s2_c5_c6_angle_degrees": 45, "torsional_energy_kcal_per_mol": 3.6}
{"c1_s2_c5_c6_angle_degrees": 60, "torsional_energy_kcal_per_mol": 2.8}
{"c1_s2_c5_c6_angle_degrees": 75, "torsional_energy_kcal_per_mol": 1.7}
{"c1_s2_c5_c6_angle_degrees": 90, "torsional_energy_kcal_per_mol": 0.8}
{"c1_s2_c5_c6_angle_degrees": 105, "torsional_energy_kcal_per_mol": 0.2}
{"c1_s2_c5_c6_angle_degrees": 120, "torsional_energy_kcal_per_mol": 0.0}
{"c1_s2_c5_c6_angle_degrees": 135, "torsional_energy_kcal_per_mol": 0.2}
{"c1_s2_c5_c6_angle_degrees": 150, "torsional_energy_kcal_per_mol": 0.7}
{"c1_s2_c5_c6_angle_degrees": 165, "torsional_energy_kcal_per_mol": 1.4}
{"c1_s2_c5_c6_angle_degrees": 180, "torsional_energy_kcal_per_mol": 1.9}

BrC1=C[C@@H]1c1cccs1:

{"c3_c4_c5_c6_angle_degrees": -165, "torsional_energy_kcal_per_mol": 1.6}
{"c3_c4_c5_c6_angle_degrees": -150, "torsional_energy_kcal_per_mol": 2.2}
{"c3_c4_c5_c6_angle_degrees": -135, "torsional_energy_kcal_per_mol": 2.5}
{"c3_c4_c5_c6_angle_degrees": -120, "torsional_energy_kcal_per_mol": 2.4}
{"c3_c4_c5_c6_angle_degrees": -105, "torsional_energy_kcal_per_mol": 2.1}
{"c3_c4_c5_c6_angle_degrees": -90, "torsional_energy_kcal_per_mol": 1.7}
{"c3_c4_c5_c6_angle_degrees": -75, "torsional_energy_kcal_per_mol": 1.3}
{"c3_c4_c5_c6_angle_degrees": -60, "torsional_energy_kcal_per_mol": 0.9}
{"c3_c4_c5_c6_angle_degrees": -45, "torsional_energy_kcal_per_mol": 0.6}
{"c3_c4_c5_c6_angle_degrees": -30, "torsional_energy_kcal_per_mol": 0.6}
{"c3_c4_c5_c6_angle_degrees": -15, "torsional_energy_kcal_per_mol": 0.8}
{"c3_c4_c5_c6_angle_degrees": 0, "torsional_energy_kcal_per_mol": 1.2}
{"c3_c4_c5_c6_angle_degrees": 15, "torsional_energy_kcal_per_mol": 1.6}
{"c3_c4_c5_c6_angle_degrees": 30, "torsional_energy_kcal_per_mol": 2.1}
{"c3_c4_c5_c6_angle_degrees": 45, "torsional_energy_kcal_per_mol": 2.5}
{"c3_c4_c5_c6_angle_degrees": 60, "torsional_energy_kcal_per_mol": 2.6}
{"c3_c4_c5_c6_angle_degrees": 75, "torsional_energy_kcal_per_mol": 2.6}
{"c3_c4_c5_c6_angle_degrees": 90, "torsional_energy_kcal_per_mol": 2.2}
{"c3_c4_c5_c6_angle_degrees": 105, "torsional_energy_kcal_per_mol": 1.5}
{"c3_c4_c5_c6_angle_degrees": 120, "torsional_energy_kcal_per_mol": 0.8}
{"c3_c4_c5_c6_angle_degrees": 135, "torsional_energy_kcal_per_mol": 0.2}
{"c3_c4_c5_c6_angle_degrees": 150, "torsional_energy_kcal_per_mol": 0.0}
{"c3_c4_c5_c6_angle_degrees": 165, "torsional_energy_kcal_per_mol": 0.2}
{"c3_c4_c5_c6_angle_degrees": 180, "torsional_energy_kcal_per_mol": 0.9}

CC(=O)/C=C/c1ccc(F)cc1:

{"c1_c2_c4_c5_angle_degrees": -165, "torsional_energy_kcal_per_mol": 0.5}
{"c1_c2_c4_c5_angle_degrees": -150, "torsional_energy_kcal_per_mol": 1.2}
{"c1_c2_c4_c5_angle_degrees": -135, "torsional_energy_kcal_per_mol": 2.4}
{"c1_c2_c4_c5_angle_degrees": -120, "torsional_energy_kcal_per_mol": 4.1}
{"c1_c2_c4_c5_angle_degrees": -105, "torsional_energy_kcal_per_mol": 5.8}
{"c1_c2_c4_c5_angle_degrees": -90, "torsional_energy_kcal_per_mol": 6.6}
{"c1_c2_c4_c5_angle_degrees": -75, "torsional_energy_kcal_per_mol": 5.7}
{"c1_c2_c4_c5_angle_degrees": -60, "torsional_energy_kcal_per_mol": 4.1}
{"c1_c2_c4_c5_angle_degrees": -45, "torsional_energy_kcal_per_mol": 2.5}
{"c1_c2_c4_c5_angle_degrees": -30, "torsional_energy_kcal_per_mol": 1.2}
{"c1_c2_c4_c5_angle_degrees": -15, "torsional_energy_kcal_per_mol": 0.3}
{"c1_c2_c4_c5_angle_degrees": 0, "torsional_energy_kcal_per_mol": 0.0}
{"c1_c2_c4_c5_angle_degrees": 15, "torsional_energy_kcal_per_mol": 0.3}
{"c1_c2_c4_c5_angle_degrees": 30, "torsional_energy_kcal_per_mol": 1.2}
{"c1_c2_c4_c5_angle_degrees": 45, "torsional_energy_kcal_per_mol": 2.5}
{"c1_c2_c4_c5_angle_degrees": 60, "torsional_energy_kcal_per_mol": 4.1}
{"c1_c2_c4_c5_angle_degrees": 75, "torsional_energy_kcal_per_mol": 5.7}
{"c1_c2_c4_c5_angle_degrees": 90, "torsional_energy_kcal_per_mol": 6.6}
{"c1_c2_c4_c5_angle_degrees": 105, "torsional_energy_kcal_per_mol": 5.8}
{"c1_c2_c4_c5_angle_degrees": 120, "torsional_energy_kcal_per_mol": 4.1}
{"c1_c2_c4_c5_angle_degrees": 135, "torsional_energy_kcal_per_mol": 2.4}
{"c1_c2_c4_c5_angle_degrees": 150, "torsional_energy_kcal_per_mol": 1.2}
{"c1_c2_c4_c5_angle_degrees": 165, "torsional_energy_kcal_per_mol": 0.5}
{"c1_c2_c4_c5_angle_degrees": 180, "torsional_energy_kcal_per_mol": 0.2}

C[C@@H]1CC[C@@H](C(F)(F)F)C1:

{"c4_c5_c6_f7_angle_degrees": -165, "torsional_energy_kcal_per_mol": 0.5}
{"c4_c5_c6_f7_angle_degrees": -150, "torsional_energy_kcal_per_mol": 2.3}
{"c4_c5_c6_f7_angle_degrees": -135, "torsional_energy_kcal_per_mol": 4.5}
{"c4_c5_c6_f7_angle_degrees": -120, "torsional_energy_kcal_per_mol": 5.6}
{"c4_c5_c6_f7_angle_degrees": -105, "torsional_energy_kcal_per_mol": 4.6}
{"c4_c5_c6_f7_angle_degrees": -90, "torsional_energy_kcal_per_mol": 3.1}
{"c4_c5_c6_f7_angle_degrees": -75, "torsional_energy_kcal_per_mol": 1.3}
{"c4_c5_c6_f7_angle_degrees": -60, "torsional_energy_kcal_per_mol": 0.0}
{"c4_c5_c6_f7_angle_degrees": -45, "torsional_energy_kcal_per_mol": 0.5}
{"c4_c5_c6_f7_angle_degrees": -30, "torsional_energy_kcal_per_mol": 2.3}
{"c4_c5_c6_f7_angle_degrees": -15, "torsional_energy_kcal_per_mol": 4.5}
{"c4_c5_c6_f7_angle_degrees": 0, "torsional_energy_kcal_per_mol": 5.6}
{"c4_c5_c6_f7_angle_degrees": 15, "torsional_energy_kcal_per_mol": 4.6}
{"c4_c5_c6_f7_angle_degrees": 30, "torsional_energy_kcal_per_mol": 3.1}
{"c4_c5_c6_f7_angle_degrees": 45, "torsional_energy_kcal_per_mol": 1.3}
{"c4_c5_c6_f7_angle_degrees": 60, "torsional_energy_kcal_per_mol": 0.0}
{"c4_c5_c6_f7_angle_degrees": 75, "torsional_energy_kcal_per_mol": 0.5}
{"c4_c5_c6_f7_angle_degrees": 90, "torsional_energy_kcal_per_mol": 2.3}
{"c4_c5_c6_f7_angle_degrees": 105, "torsional_energy_kcal_per_mol": 4.6}
{"c4_c5_c6_f7_angle_degrees": 120, "torsional_energy_kcal_per_mol": 5.6}
{"c4_c5_c6_f7_angle_degrees": 135, "torsional_energy_kcal_per_mol": 4.7}
{"c4_c5_c6_f7_angle_degrees": 150, "torsional_energy_kcal_per_mol": 3.2}
{"c4_c5_c6_f7_angle_degrees": 165, "torsional_energy_kcal_per_mol": 1.3}
{"c4_c5_c6_f7_angle_degrees": 180, "torsional_energy_kcal_per_mol": 0.0}

O=C1OC[C@@H](O)[C@@H]1F:

{"c4_c5_o6_h12_angle_degrees": -165, "torsional_energy_kcal_per_mol": 0.2}
{"c4_c5_o6_h12_angle_degrees": -150, "torsional_energy_kcal_per_mol": 0.7}
{"c4_c5_o6_h12_angle_degrees": -135, "torsional_energy_kcal_per_mol": 1.2}
{"c4_c5_o6_h12_angle_degrees": -120, "torsional_energy_kcal_per_mol": 1.4}
{"c4_c5_o6_h12_angle_degrees": -105, "torsional_energy_kcal_per_mol": 1.3}
{"c4_c5_o6_h12_angle_degrees": -90, "torsional_energy_kcal_per_mol": 0.9}
{"c4_c5_o6_h12_angle_degrees": -75, "torsional_energy_kcal_per_mol": 0.5}
{"c4_c5_o6_h12_angle_degrees": -60, "torsional_energy_kcal_per_mol": 0.4}
{"c4_c5_o6_h12_angle_degrees": -45, "torsional_energy_kcal_per_mol": 0.4}
{"c4_c5_o6_h12_angle_degrees": -30, "torsional_energy_kcal_per_mol": 0.7}
{"c4_c5_o6_h12_angle_degrees": -15, "torsional_energy_kcal_per_mol": 1.0}
{"c4_c5_o6_h12_angle_degrees": 0, "torsional_energy_kcal_per_mol": 1.0}
{"c4_c5_o6_h12_angle_degrees": 15, "torsional_energy_kcal_per_mol": 0.8}
{"c4_c5_o6_h12_angle_degrees": 30, "torsional_energy_kcal_per_mol": 0.6}
{"c4_c5_o6_h12_angle_degrees": 45, "torsional_energy_kcal_per_mol": 0.5}
{"c4_c5_o6_h12_angle_degrees": 60, "torsional_energy_kcal_per_mol": 0.8}
{"c4_c5_o6_h12_angle_degrees": 75, "torsional_energy_kcal_per_mol": 1.3}
{"c4_c5_o6_h12_angle_degrees": 90, "torsional_energy_kcal_per_mol": 1.8}
{"c4_c5_o6_h12_angle_degrees": 105, "torsional_energy_kcal_per_mol": 2.1}
{"c4_c5_o6_h12_angle_degrees": 120, "torsional_energy_kcal_per_mol": 2.0}
{"c4_c5_o6_h12_angle_degrees": 135, "torsional_energy_kcal_per_mol": 1.4}
{"c4_c5_o6_h12_angle_degrees": 150, "torsional_energy_kcal_per_mol": 0.7}
{"c4_c5_o6_h12_angle_degrees": 165, "torsional_energy_kcal_per_mol": 0.2}
{"c4_c5_o6_h12_angle_degrees": 180, "torsional_energy_kcal_per_mol": 0.0}